Computed geometry (isolated molecules, Å, at the energy minimum)

57
C18H34BrN3O
C 0.15 -2.67 -1.00
C 2.28 1.09 1.08
H 2.60 -0.79 1.83
H -3.78 -2.02 -1.99
C 1.20 2.00 -1.06
H 5.65 0.56 1.44
N 5.24 1.07 2.22
H -2.68 -0.47 1.96
C -2.20 -0.38 2.94
C -1.13 0.70 2.90
H 4.33 -0.53 3.15
H 1.50 1.53 3.06
H 2.92 1.97 0.99
C 0.02 1.51 -1.92
C 4.04 0.39 2.65
H 0.91 -1.97 0.89
C 0.04 0.34 2.00
H 3.56 1.03 3.39
C 1.74 0.77 -0.31
H 5.03 2.00 1.88
Br -3.34 0.67 -0.94
H 0.66 2.37 1.76
H 1.98 2.45 -1.67
C 1.01 -1.71 -0.16
H -0.92 1.93 -1.56
H -2.10 0.21 -4.53
H 2.06 -1.82 -0.42
H 0.13 1.81 -2.96
C -2.52 0.71 -3.65
H 0.86 -0.36 -2.40
H -1.84 -2.92 -1.75
H -3.88 -0.61 3.89
H -0.78 0.87 3.91
C -1.18 -0.91 -2.19
H 0.64 -2.85 -1.96
H -3.53 1.03 -3.89
H -1.73 -1.34 3.18
H -4.51 -0.92 -3.16
H 0.47 -0.60 2.38
N 3.15 0.01 1.56
H 0.09 -3.64 -0.50
C -1.25 -2.13 -1.27
C 0.03 -0.02 -1.77
H -1.74 -1.86 -0.33
C -2.56 -0.29 -2.50
H -1.92 1.58 -3.43
C -3.57 -1.38 -2.84
H 0.86 2.77 -0.36
H -0.91 -1.30 -3.18
N -0.45 0.07 0.65
H -3.18 -1.98 -3.66
C 1.12 1.42 2.04
H -1.01 0.87 0.34
O -3.14 -0.01 3.94
C 0.58 -0.24 -0.34
H 2.57 0.34 -0.88
H -1.58 1.63 2.55
SMILES: CC(C)(Br)[C@@H]1CCC[C@@]23N[C@H](CCO)C[C@@H](NCN)[C@@H]2CC[C@H]13

12
C4H5BrOSi
Br 2.67 -1.03 2.30
H -2.51 0.77 -1.38
Si -2.16 0.33 -0.02
C 0.63 0.17 -0.98
H 2.86 -0.21 -0.85
O 0.28 -0.35 1.16
H -2.53 1.37 0.96
C 1.59 -0.48 0.90
C 1.89 -0.18 -0.39
H 0.46 0.47 -2.00
H -2.87 -0.92 0.31
C -0.32 0.06 -0.01
SMILES: [SiH3]c1ccc(Br)o1

28
C13H11NO3
C 0.36 0.87 -0.80
H -3.14 -1.19 2.06
C 1.44 -1.82 -1.51
C 0.17 0.71 2.63
H 3.22 -2.43 -0.54
C -0.14 0.20 1.39
O 0.29 -2.07 -1.32
H -2.61 -0.27 4.30
H 2.21 -3.76 -1.15
C -1.92 -0.14 3.48
H -1.06 2.27 -0.01
H 1.11 1.24 2.77
N 0.67 0.86 -3.18
H -1.60 3.18 -2.29
C -0.23 1.85 -3.27
C -2.22 -0.65 2.22
H -0.48 0.93 4.66
H -0.43 2.22 -4.26
C -0.58 1.88 -0.90
C -1.33 -0.49 1.16
C 0.93 0.39 -1.98
H -1.53 -0.90 0.19
O 0.79 0.34 0.38
C -0.72 0.54 3.69
C -0.88 2.38 -2.17
H 3.19 -2.77 -2.26
C 2.59 -2.77 -1.36
O 1.89 -0.60 -1.91
SMILES: CC(=O)Oc1ncccc1Oc1ccccc1

44
C14H20BNO6S2
N -0.22 -3.08 1.44
H 1.92 0.25 -1.43
C 1.91 2.81 1.82
H -1.14 -3.05 -1.45
H 4.67 -1.69 0.50
O -0.30 -0.97 -2.65
H 2.54 -2.79 1.27
H 1.39 3.37 1.05
C -2.39 0.08 -1.71
C -4.58 1.01 -2.20
S 3.84 0.45 -0.01
O -1.75 -2.32 -1.28
H 0.62 -1.73 2.80
O -0.21 0.38 -0.07
B -1.40 -1.13 -1.86
H 1.85 3.31 2.78
S 1.07 1.28 2.11
C 0.18 -1.72 1.81
C -2.03 1.32 -1.18
H 2.89 -1.31 2.17
H -0.45 -3.62 2.27
C 3.69 -1.34 0.18
O 1.86 0.55 3.06
C -0.70 1.55 -0.56
H -2.59 3.34 -0.76
O -0.14 2.61 -0.47
H -1.07 -3.04 0.89
C 1.10 0.31 0.52
O -0.30 1.56 2.40
H -0.67 -1.04 1.85
H 2.06 1.84 -0.69
H 2.95 2.60 1.56
C 2.62 -1.70 1.19
C -2.91 2.40 -1.18
H -5.58 0.87 -2.59
C -3.69 -0.06 -2.21
H 3.48 -1.77 -0.80
H -4.89 3.07 -1.68
H 0.97 -1.65 -0.16
C 1.22 -1.20 0.81
C -4.19 2.24 -1.69
C 2.14 0.78 -0.49
H 0.24 -1.76 -2.76
H -4.00 -1.01 -2.61
SMILES: CS(=O)(=O)[C@@]1(OC(=O)c2ccccc2B(O)O)CSCC[C@H]1CN